# Calculated geometry and vibrations (gas phase, Å, at the energy minimum)

## CO[C@H]1CCCC[C@H]1/C=C/n1cnc(S(C)(=O)=O)n1, C12H19N3O3S

Harmonic vibrations (cm^-1): 16, 23, 32, 44, 53, 91, 96, 130, 136, 168, 189, 206, 226, 241, 262, 297, 308, 318, 336, 360, 371, 405, 432, 437, 479, 513, 534, 568, 607, 657, 666, 733, 780, 792, 813, 825, 840, 865, 875, 904, 930, 970, 976, 980, 984, 994, 1012, 1046, 1052, 1073, 1097, 1113, 1142, 1159, 1177, 1184, 1186, 1203, 1220, 1230, 1241, 1278, 1289, 1315, 1323, 1332, 1339, 1353, 1360, 1367, 1372, 1377, 1390, 1395, 1400, 1405, 1426, 1452, 1456, 1465, 1477, 1487, 1489, 1494, 1504, 1508, 1518, 1534, 1728, 2977, 3001, 3014, 3015, 3031, 3040, 3042, 3061, 3064, 3079, 3082, 3088, 3092, 3140, 3170, 3184, 3197, 3202, 3266
Zero-point energy: 197.5 kcal/mol
Entropy at 298.15 K (vibrations below 60 cm^-1 counted as 60): 595.0 J/(mol K)
Rotational constants (GHz): 0.786, 0.129, 0.121

38
CO[C@H]1CCCC[C@H]1/C=C/n1cnc(S(C)(=O)=O)n1
C 2.293 -0.999 2.603
O 1.770 0.040 1.808
C 0.551 0.571 2.303
C 0.771 1.478 3.510
C 1.621 2.690 3.146
C 0.990 3.467 1.997
C 0.765 2.569 0.785
C -0.091 1.351 1.150
C -0.303 0.468 -0.037
C -1.504 0.245 -0.562
N -1.714 -0.574 -1.693
C -2.884 -0.851 -2.305
N -2.693 -1.648 -3.338
C -1.348 -1.829 -3.299
S -0.491 -2.777 -4.525
C -1.546 -4.178 -4.682
O 0.759 -3.185 -3.969
O -0.539 -2.041 -5.749
N -0.707 -1.211 -2.326
H 3.150 -1.404 2.074
H 2.619 -0.642 3.583
H 1.552 -1.792 2.746
H -0.110 -0.262 2.579
H 1.229 0.911 4.322
H -0.208 1.805 3.872
H 1.744 3.333 4.019
H 2.616 2.353 2.850
H 1.618 4.314 1.720
H 0.029 3.878 2.324
H 1.726 2.217 0.402
H 0.277 3.121 -0.019
H -1.064 1.706 1.510
H 0.566 0.003 -0.484
H -2.418 0.672 -0.176
H -3.826 -0.457 -1.967
H -2.539 -3.836 -4.957
H -1.554 -4.722 -3.743
H -1.108 -4.782 -5.474

## CO[C@H]1CCCC[C@H]1/C=C\n1cnc(S(C)(=O)=O)n1, C12H19N3O3S

Harmonic vibrations (cm^-1): 16, 29, 30, 41, 55, 93, 103, 129, 142, 181, 201, 206, 224, 238, 274, 299, 312, 324, 346, 360, 403, 417, 432, 474, 501, 514, 560, 593, 612, 650, 676, 732, 752, 775, 788, 816, 835, 869, 873, 908, 935, 960, 972, 976, 980, 984, 1014, 1044, 1056, 1077, 1097, 1098, 1127, 1145, 1176, 1183, 1186, 1201, 1216, 1230, 1246, 1276, 1292, 1322, 1328, 1340, 1346, 1354, 1359, 1372, 1374, 1384, 1391, 1393, 1404, 1406, 1435, 1456, 1461, 1465, 1477, 1487, 1490, 1494, 1504, 1508, 1521, 1531, 1715, 3001, 3017, 3018, 3033, 3036, 3038, 3061, 3062, 3069, 3075, 3083, 3085, 3090, 3132, 3169, 3175, 3182, 3214, 3267
Zero-point energy: 197.8 kcal/mol
Entropy at 298.15 K (vibrations below 60 cm^-1 counted as 60): 588.7 J/(mol K)
Rotational constants (GHz): 0.552, 0.200, 0.179

38
CO[C@H]1CCCC[C@H]1/C=C\n1cnc(S(C)(=O)=O)n1
C 3.253 2.018 0.495
O 2.138 1.942 -0.363
C 1.045 1.225 0.198
C 0.351 1.995 1.316
C -0.240 3.305 0.807
C -1.200 3.055 -0.351
C -0.516 2.278 -1.471
C 0.065 0.962 -0.948
C 0.726 0.201 -2.055
C 0.728 -1.115 -2.266
N 0.122 -2.082 -1.428
C -0.301 -3.316 -1.778
N -0.803 -3.952 -0.739
C -0.652 -3.032 0.247
S -1.086 -3.354 1.931
C -2.670 -4.099 1.751
O -1.225 -2.092 2.588
O -0.181 -4.340 2.432
N -0.103 -1.887 -0.109
H 3.067 2.668 1.354
H 3.535 1.026 0.862
H 4.074 2.431 -0.084
H 1.405 0.264 0.581
H -0.439 1.352 1.715
H 1.047 2.174 2.136
H -0.752 3.824 1.619
H 0.569 3.956 0.468
H -2.059 2.481 0.011
H -1.587 3.999 -0.735
H -1.222 2.069 -2.277
H 0.294 2.878 -1.894
H -0.741 0.360 -0.526
H 1.277 0.786 -2.780
H 1.214 -1.559 -3.121
H -0.229 -3.692 -2.784
H -2.969 -4.394 2.754
H -3.361 -3.367 1.342
H -2.574 -4.965 1.103

## CN[C@H]1c2ccnnc2CC[C@H]1C(F)(F)F, C10H12F3N3

Harmonic vibrations (cm^-1): 47, 65, 81, 110, 149, 164, 193, 213, 247, 269, 296, 322, 328, 373, 427, 438, 486, 531, 553, 577, 612, 630, 668, 720, 746, 765, 810, 838, 866, 895, 932, 944, 979, 992, 1030, 1067, 1071, 1117, 1128, 1145, 1151, 1167, 1172, 1185, 1205, 1229, 1247, 1264, 1266, 1304, 1324, 1334, 1361, 1371, 1391, 1415, 1436, 1462, 1468, 1484, 1500, 1502, 1515, 1535, 1599, 1629, 2962, 2970, 3042, 3047, 3075, 3091, 3106, 3129, 3136, 3181, 3200, 3553
Zero-point energy: 138.4 kcal/mol
Entropy at 298.15 K (vibrations below 60 cm^-1 counted as 60): 487.1 J/(mol K)
Rotational constants (GHz): 0.999, 0.361, 0.310

28
CN[C@H]1c2ccnnc2CC[C@H]1C(F)(F)F
C 0.207 2.654 -0.559
N -0.223 1.333 -0.995
C 0.585 0.244 -0.449
C 0.331 0.132 1.037
C 1.066 0.843 1.963
C 0.720 0.719 3.304
N -0.271 -0.057 3.734
N -0.954 -0.779 2.851
C -0.675 -0.700 1.548
C -1.468 -1.638 0.677
C -1.256 -1.422 -0.818
C 0.210 -1.096 -1.092
C 0.536 -1.166 -2.566
F 0.443 -2.421 -3.017
F 1.782 -0.745 -2.822
F -0.287 -0.421 -3.323
H -0.037 2.799 0.492
H 1.283 2.826 -0.689
H -0.334 3.403 -1.131
H -0.191 1.296 -2.004
H 1.660 0.427 -0.593
H 1.884 1.483 1.660
H 1.248 1.259 4.078
H -1.167 -2.652 0.951
H -2.520 -1.551 0.940
H -1.552 -2.316 -1.364
H -1.866 -0.594 -1.173
H 0.846 -1.861 -0.638

## C#CC[C@H](O)CCC, C7H12O

Harmonic vibrations (cm^-1): 62, 86, 102, 127, 191, 249, 318, 340, 357, 390, 409, 481, 592, 643, 659, 751, 861, 874, 902, 965, 996, 1052, 1065, 1106, 1132, 1167, 1237, 1260, 1282, 1312, 1328, 1340, 1390, 1403, 1418, 1454, 1469, 1482, 1502, 1509, 1517, 2172, 2993, 3020, 3033, 3035, 3047, 3065, 3090, 3097, 3111, 3116, 3463, 3803
Zero-point energy: 109.8 kcal/mol
Entropy at 298.15 K (vibrations below 60 cm^-1 counted as 60): 403.1 J/(mol K)
Rotational constants (GHz): 6.815, 0.823, 0.770

20
C#CC[C@H](O)CCC
C 2.297 1.487 3.146
C 1.857 0.635 2.414
C 1.260 -0.326 1.490
C 0.411 0.383 0.432
O -0.602 1.162 1.045
C -0.271 -0.612 -0.483
C -1.072 0.046 -1.596
C -1.741 -0.980 -2.498
H 2.704 2.215 3.802
H 2.044 -0.907 1.002
H 0.623 -1.019 2.044
H 1.069 1.032 -0.160
H -0.176 1.752 1.673
H -0.929 -1.239 0.125
H 0.492 -1.267 -0.914
H -1.820 0.702 -1.153
H -0.407 0.682 -2.187
H -1.002 -1.631 -2.968
H -2.317 -0.503 -3.289
H -2.421 -1.612 -1.926

## C#CC/N=C(/Cc1ccc(C)cc1)OC, C13H15NO

Harmonic vibrations (cm^-1): 20, 26, 38, 47, 55, 95, 111, 146, 199, 226, 249, 285, 304, 325, 353, 370, 414, 419, 479, 508, 530, 631, 646, 656, 676, 694, 714, 779, 801, 834, 852, 858, 927, 948, 968, 991, 1009, 1012, 1041, 1064, 1066, 1131, 1134, 1178, 1180, 1206, 1216, 1222, 1245, 1277, 1299, 1310, 1337, 1355, 1373, 1418, 1446, 1476, 1486, 1495, 1497, 1502, 1513, 1515, 1555, 1622, 1664, 1724, 2173, 3039, 3042, 3043, 3062, 3104, 3106, 3114, 3125, 3127, 3162, 3162, 3169, 3180, 3184, 3466
Zero-point energy: 155.8 kcal/mol
Entropy at 298.15 K (vibrations below 60 cm^-1 counted as 60): 529.0 J/(mol K)
Rotational constants (GHz): 1.037, 0.354, 0.304

30
C#CC/N=C(/Cc1ccc(C)cc1)OC
C -1.793 -3.336 -1.664
C -0.869 -2.915 -2.313
C 0.274 -2.402 -3.074
N 1.158 -1.591 -2.235
C 0.763 -0.414 -1.966
C 1.575 0.449 -1.044
C 0.949 0.580 0.329
C 1.070 1.766 1.049
C 0.519 1.887 2.320
C -0.172 0.827 2.905
C -0.747 0.948 4.288
C -0.297 -0.355 2.176
C 0.256 -0.483 0.907
O -0.415 0.048 -2.451
C -0.796 1.399 -2.208
H -2.613 -3.703 -1.100
H -0.097 -1.837 -3.931
H 0.854 -3.243 -3.446
H 1.725 1.441 -1.470
H 2.549 -0.031 -0.968
H 1.595 2.606 0.611
H 0.622 2.819 2.860
H -0.030 0.607 5.036
H -1.000 1.981 4.519
H -1.646 0.343 4.393
H -0.838 -1.189 2.605
H 0.142 -1.410 0.359
H -1.768 1.513 -2.675
H -0.094 2.093 -2.669
H -0.875 1.602 -1.143

## C#CC/N=C(\Cc1ccc(C)cc1)OC, C13H15NO

Harmonic vibrations (cm^-1): 9, 15, 28, 57, 66, 97, 138, 182, 204, 232, 244, 291, 306, 321, 340, 370, 414, 440, 463, 505, 545, 639, 639, 654, 660, 704, 719, 783, 811, 845, 856, 866, 928, 944, 969, 988, 1009, 1020, 1042, 1060, 1065, 1102, 1131, 1185, 1191, 1205, 1222, 1227, 1244, 1265, 1299, 1331, 1351, 1360, 1371, 1418, 1445, 1478, 1489, 1490, 1497, 1502, 1509, 1509, 1555, 1623, 1665, 1722, 2171, 3029, 3039, 3058, 3066, 3095, 3106, 3118, 3128, 3138, 3164, 3169, 3169, 3181, 3186, 3462
Zero-point energy: 156.0 kcal/mol
Entropy at 298.15 K (vibrations below 60 cm^-1 counted as 60): 524.8 J/(mol K)
Rotational constants (GHz): 0.914, 0.367, 0.290

30
C#CC/N=C(\Cc1ccc(C)cc1)OC
C -2.148 1.803 -3.562
C -1.467 1.959 -2.579
C -0.654 2.133 -1.371
N -1.446 2.050 -0.147
C -1.777 0.892 0.252
C -1.459 -0.443 -0.368
C -0.051 -0.895 -0.048
C 0.411 -0.915 1.267
C 1.703 -1.333 1.557
C 2.571 -1.746 0.546
C 3.958 -2.226 0.868
C 2.106 -1.722 -0.766
C 0.813 -1.301 -1.061
O -2.491 0.740 1.385
C -2.814 1.947 2.075
H -2.747 1.676 -4.429
H 0.158 1.401 -1.381
H -0.196 3.119 -1.401
H -2.179 -1.167 0.012
H -1.588 -0.376 -1.447
H -0.246 -0.596 2.067
H 2.044 -1.335 2.584
H 3.961 -3.298 1.066
H 4.352 -1.726 1.751
H 4.639 -2.041 0.038
H 2.764 -2.029 -1.570
H 0.475 -1.284 -2.089
H -3.373 1.637 2.950
H -3.411 2.598 1.442
H -1.906 2.475 2.360